# Calculated geometry of C#C[C@]1(N)S[C@H]2[C@H](C[C@@]1(N)Cl)[C@H](S)SC[C@@](F)(Cl)[C@]2(C)C(N)=O, C13H18Cl2FN3OS3 (gas phase, Å, at the energy minimum)

Rotational constants (GHz): 0.268, 0.160, 0.119

41
C#C[C@]1(N)S[C@H]2[C@H](C[C@@]1(N)Cl)[C@H](S)SC[C@@](F)(Cl)[C@]2(C)C(N)=O C13H18Cl2FN3OS3
H -0.99 -4.26 0.54
H -1.49 0.97 0.64
H -2.14 0.11 -1.88
C 0.23 0.87 1.92
Cl 2.09 2.70 2.65
H -2.49 -1.09 1.11
C 2.33 4.34 -0.97
H -2.71 -1.11 -0.74
C -1.61 -0.85 1.70
H 1.87 -2.05 -1.96
C 0.16 -1.12 -2.65
H 1.04 0.18 2.14
H 1.91 -1.43 -3.58
C -1.21 -3.21 0.42
H -0.24 1.13 2.87
Cl -0.91 -3.84 -2.13
C -0.45 -2.73 -0.80
H -2.43 -1.53 -2.43
N 2.69 1.06 0.25
C 0.81 2.17 1.38
C 0.02 -0.27 -0.27
C 1.98 3.28 -0.50
S 0.46 1.26 -1.19
S -0.75 -2.42 1.97
C -0.78 0.21 0.97
H -2.29 -3.11 0.25
C -0.61 -1.27 -1.29
O -0.40 -0.61 -3.61
H 3.15 0.92 -0.64
F 0.88 -2.99 -0.53
H 2.64 5.26 -1.38
H -0.67 3.31 2.12
S -2.23 -0.19 3.28
H -3.12 -1.17 3.47
H 0.17 4.03 0.89
N 1.45 -1.52 -2.70
N -0.19 3.15 1.25
H 0.97 -0.68 0.07
C -2.07 -0.94 -1.60
H 3.36 1.47 0.90
C 1.58 1.98 0.06